# Heats of reaction, computed (isolated molecules, 298.15 K, ±0.4 to 1 kcal/mol)

reaction: type | heat of reaction (kcal/mol)
O=C1CC(CO)N1 + ClCl = O=C1CC(C(O)Cl)N1 + Cl: chlorination of a saturated carbon | -34.4
O=C1CC(CO)N1 = O=CC1CC(=O)N1 + [H][H]: loss of hydrogen from the alcohol | 20.1
O=C1CC(CO)N1 + ClCl = O=C1CC(Cl)(CO)N1 + Cl: chlorination of a saturated carbon | -32.6
O=C1CC(CO)N1 = C=C1CC(=O)N1 + O: loss of water | 7.1
O=C1CC(CO)N1 + C = CC1CC(=O)N1 + CO: exchange of groups with methane | 6.0
O=C1CC(Cc2ccccc2)N1 + O[N+](=O)[O-] = O=C1CC(Cc2ccccc2[N+](=O)[O-])N1 + O: nitration of the aromatic ring with nitric acid | -28.2
O=C1CC(Cc2ccccc2)N1 + ClCl = O=C1NC(Cc2ccccc2)C1Cl + Cl: chlorination of a saturated carbon | -26.5
O=C1CC(Cc2ccccc2)N1 + ClCl = O=C1CC(Cl)(Cc2ccccc2)N1 + Cl: chlorination of a saturated carbon | -32.0
O=C1CC(Cc2ccccc2)N1 + O[N+](=O)[O-] = O=C1CC(Cc2cccc([N+](=O)[O-])c2)N1 + O: nitration of the aromatic ring with nitric acid | -30.1
O=C1CC(Cc2ccccc2)N1 + ClCl = O=C1CC(Cc2ccc(Cl)cc2)N1 + Cl: chlorination of the aromatic ring | -29.2
O=C1CC(Cc2ccccc2)N1 + C = CC1CC(=O)N1 + Cc1ccccc1: exchange of groups with methane | 3.6
O=C1CC(Cc2ccccc2)N1 + ClCl = O=C1CC(Cc2cccc(Cl)c2)N1 + Cl: chlorination of the aromatic ring | -29.3
O=C1CC(Cl)N1 + O = O=C1CC(O)N1 + Cl: exchange of chlorine for hydroxyl | 0.6
O=C1CC(Cl)N1 + ClCl = O=C1CC(Cl)(Cl)N1 + Cl: chlorination of a saturated carbon | -26.8
O=C1CC(Cl)N1 + ClCl = O=C1NC(Cl)C1Cl + Cl: chlorination of a saturated carbon | -25.3
O=C1CC(Cl)N1 = O=C1C=CN1 + Cl: loss of hydrogen chloride | 31.5
O=C1CC(F)N1 + ClCl = O=C1CC(F)(Cl)N1 + Cl: chlorination of a saturated carbon | -29.4
O=C1CC(F)N1 + ClCl = O=C1NC(F)C1Cl + Cl: chlorination of a saturated carbon | -25.1
O=C1CC(O)N1 + ClCl = O=C1NC(O)C1Cl + Cl: chlorination of a saturated carbon | -27.0
O=C1CC(O)N1 + ClCl = O=C1CC(O)(Cl)N1 + Cl: chlorination of a saturated carbon | -30.9
O=C1CC(O)N1 = O=C1CC(=O)N1 + [H][H]: loss of hydrogen from the alcohol | 7.3
O=C1CC(O)N1 = O=C1C=CN1 + O: loss of water | 30.8
O=C1CC(OC(F)(F)F)N1 + ClCl = O=C1NC(OC(F)(F)F)C1Cl + Cl: chlorination of a saturated carbon | -24.7
O=C1CC(OC(F)(F)F)N1 + ClCl = O=C1CC(Cl)(OC(F)(F)F)N1 + Cl: chlorination of a saturated carbon | -26.2
O=C1CC(Oc2ccccc2)N1 + ClCl = O=C1NC(Oc2ccccc2)C1Cl + Cl: chlorination of a saturated carbon | -26.3
O=C1CC(Oc2ccccc2)N1 + ClCl = O=C1CC(Cl)(Oc2ccccc2)N1 + Cl: chlorination of a saturated carbon | -30.0
O=C1CC(Oc2ccccc2)N1 + O[N+](=O)[O-] = O=C1CC(Oc2cccc([N+](=O)[O-])c2)N1 + O: nitration of the aromatic ring with nitric acid | -30.2
O=C1CC(Oc2ccccc2)N1 + ClCl = O=C1CC(Oc2cccc(Cl)c2)N1 + Cl: chlorination of the aromatic ring | -29.2
O=C1CC(Oc2ccccc2)N1 + O[N+](=O)[O-] = O=C1CC(Oc2ccc([N+](=O)[O-])cc2)N1 + O: nitration of the aromatic ring with nitric acid | -30.5
O=C1CC(Oc2ccccc2)N1 + ClCl = O=C1CC(Oc2ccccc2Cl)N1 + Cl: chlorination of the aromatic ring | -27.4
O=C1CC([N+](=O)[O-])N1 + ClCl = O=C1NC([N+](=O)[O-])C1Cl + Cl: chlorination of a saturated carbon | -23.9
O=C1CC([N+](=O)[O-])N1 + 3 [H][H] = NC1CC(=O)N1 + 2 O: reduction of the nitro group with hydrogen | -109.0
O=C1CC([N+](=O)[O-])N1 + ClCl = O=C1CC(Cl)([N+](=O)[O-])N1 + Cl: chlorination of a saturated carbon | -25.7
O=C1CC([SiH3])N1 + ClCl = O=C1NC([SiH3])C1Cl + Cl: chlorination of a saturated carbon | -26.3
O=C1CC([SiH3])N1 + ClCl = O=C1CC([SiH3])(Cl)N1 + Cl: chlorination of a saturated carbon | -31.9
O=C1CC(c2ccc(C(F)(F)F)cc2)N1 + O[N+](=O)[O-] = O=C1CC(c2ccc(C(F)(F)F)cc2[N+](=O)[O-])N1 + O: nitration of the aromatic ring with nitric acid | -26.2
O=C1CC(c2ccc(C(F)(F)F)cc2)N1 + C = Cc1ccc(C2CC(=O)N2)cc1 + FC(F)F: exchange of groups with methane | 5.0
O=C1CC(c2ccc(C(F)(F)F)cc2)N1 + ClCl = O=C1CC(c2ccc(C(F)(F)F)cc2Cl)N1 + Cl: chlorination of the aromatic ring | -28.6
O=C1CC(c2ccc(C(F)(F)F)cc2)N1 + ClCl = O=C1CC(Cl)(c2ccc(C(F)(F)F)cc2)N1 + Cl: chlorination of a saturated carbon | -30.0
O=C1CC(c2ccc(C(F)(F)F)cc2)N1 + ClCl = O=C1CC(c2ccc(C(F)(F)F)c(Cl)c2)N1 + Cl: chlorination of the aromatic ring | -25.9
O=C1CC(c2ccc(C(F)(F)F)cc2)N1 + O[N+](=O)[O-] = O=C1CC(c2ccc(C(F)(F)F)c([N+](=O)[O-])c2)N1 + O: nitration of the aromatic ring with nitric acid | -21.5
O=C1CC(c2ccc(C(F)(F)F)cc2)N1 + ClCl = O=C1NC(c2ccc(C(F)(F)F)cc2)C1Cl + Cl: chlorination of a saturated carbon | -26.2
O=C1CC(c2ccc(F)cc2)N1 + ClCl = O=C1CC(c2ccc(F)c(Cl)c2)N1 + Cl: chlorination of the aromatic ring | -26.5
O=C1CC(c2ccc(F)cc2)N1 + O[N+](=O)[O-] = O=C1CC(c2ccc(F)c([N+](=O)[O-])c2)N1 + O: nitration of the aromatic ring with nitric acid | -22.7
O=C1CC(c2ccc(F)cc2)N1 + ClCl = O=C1CC(Cl)(c2ccc(F)cc2)N1 + Cl: chlorination of a saturated carbon | -30.3
O=C1CC(c2ccc(F)cc2)N1 + ClCl = O=C1CC(c2ccc(F)cc2Cl)N1 + Cl: chlorination of the aromatic ring | -28.7
O=C1CC(c2ccc(F)cc2)N1 + O[N+](=O)[O-] = O=C1CC(c2ccc(F)cc2[N+](=O)[O-])N1 + O: nitration of the aromatic ring with nitric acid | -26.7
O=C1CC(c2ccc(F)cc2)N1 + ClCl = O=C1NC(c2ccc(F)cc2)C1Cl + Cl: chlorination of a saturated carbon | -26.5
O=C1CC(c2ccco2)N1 + ClCl = O=C1CC(c2cc(Cl)co2)N1 + Cl: chlorination of the aromatic ring | -25.6
O=C1CC(c2ccco2)N1 + O[N+](=O)[O-] = O=C1CC(c2occc2[N+](=O)[O-])N1 + O: nitration of the aromatic ring with nitric acid | -27.0
O=C1CC(c2ccco2)N1 + ClCl = O=C1CC(c2ccc(Cl)o2)N1 + Cl: chlorination of the aromatic ring | -26.2
O=C1CC(c2ccco2)N1 + ClCl = O=C1CC(Cl)(c2ccco2)N1 + Cl: chlorination of a saturated carbon | -30.0
O=C1CC(c2ccco2)N1 + ClCl = O=C1NC(c2ccco2)C1Cl + Cl: chlorination of a saturated carbon | -26.4
O=C1CC(c2ccco2)N1 + O[N+](=O)[O-] = O=C1CC(c2cc([N+](=O)[O-])co2)N1 + O: nitration of the aromatic ring with nitric acid | -26.5